Calculated conformers of CC(=O)[C@@H]1C[C@@H](N(B(O)O)C(=O)c2nncs2)OCO1 (isolated molecules, atoms numbered as in the SMILES, hydrogens last, ±0.1 kcal/mol):

| conformer | shape | relative energy (kcal/mol) |
| --- | --- | --- |
| 1 | C1-C2-C4-C5 -53°; C5-C6-N7-B8 67°; C6-N7-B8-O9 29°; N7-B8-O9-H28 6°; N7-B8-O10-H29 -175°; C2 on C4 axial; N7 on C6 equatorial; hydrogen bond O9-H···O18 1.89 Å | 0.00 |
| 2 | C1-C2-C4-C5 -159°; C5-C6-N7-B8 72°; C6-N7-B8-O9 4°; N7-B8-O9-H28 17°; N7-B8-O10-H29 -7°; C2 on C4 axial; N7 on C6 equatorial; hydrogen bond O9-H···O18 1.90 Å; hydrogen bond O10-H···O12 1.81 Å | 0.50 |
| 3 | C1-C2-C4-C5 165°; C5-C6-N7-B8 -137°; C6-N7-B8-O9 -8°; N7-B8-O9-H28 178°; N7-B8-O10-H29 -5°; C2 on C4 axial; N7 on C6 equatorial; hydrogen bond O10-H···N14 1.69 Å | 1.75 |
| 4 | C1-C2-C4-C5 165°; C5-C6-N7-B8 -148°; C6-N7-B8-O9 -143°; N7-B8-O9-H28 -168°; N7-B8-O10-H29 -171°; C2 on C4 axial; N7 on C6 equatorial | 6.99 |
| 5 | C1-C2-C4-C5 -57°; C5-C6-N7-B8 -147°; C6-N7-B8-O9 -57°; N7-B8-O9-H28 -11°; N7-B8-O10-H29 18°; C2 on C4 axial; N7 on C6 equatorial | 9.15 |